## Conformers (computed, isolated molecules, atoms numbered as in the SMILES, hydrogens last, machine-learned potential, ±0.004 eV)

### COCC/C=C/c1ccc(N)cc1

conformer	shape	relative energy (eV)
1	C1-O2-C3-C4 -178°; O2-C3-C4-C5 63°; C3-C4-C5-C6 120°; C5-C6-C7-C8 6°; C9-C10-N11-H25 -27°	0.000
2	C1-O2-C3-C4 180°; O2-C3-C4-C5 176°; C3-C4-C5-C6 116°; C5-C6-C7-C8 172°; C9-C10-N11-H25 26°	0.008
3	C1-O2-C3-C4 179°; O2-C3-C4-C5 176°; C3-C4-C5-C6 115°; C5-C6-C7-C8 -175°; C9-C10-N11-H25 -156°	0.008
4	C1-O2-C3-C4 179°; O2-C3-C4-C5 -66°; C3-C4-C5-C6 119°; C5-C6-C7-C8 169°; C9-C10-N11-H25 -155°	0.034
5	C1-O2-C3-C4 -180°; O2-C3-C4-C5 180°; C3-C4-C5-C6 1°; C5-C6-C7-C8 170°; C9-C10-N11-H25 -27°	0.043

### COC(=O)CNS(=O)(=O)c1cccc([N+](=O)[O-])c1

conformer	shape	relative energy (eV)
1	C1-O2-C3-O4 0°; O2-C3-C5-N6 -158°; C3-C5-N6-S7 89°; C5-N6-S7-O8 51°; N6-S7-C10-C11 -89°	0.000
2	C1-O2-C3-O4 0°; O2-C3-C5-N6 -163°; C3-C5-N6-S7 90°; C5-N6-S7-O8 53°; N6-S7-C10-C11 95°	0.025
3	C1-O2-C3-O4 -1°; O2-C3-C5-N6 173°; C3-C5-N6-S7 152°; C5-N6-S7-O8 -156°; N6-S7-C10-C11 83°	0.097
4	C1-O2-C3-O4 -1°; O2-C3-C5-N6 -160°; C3-C5-N6-S7 81°; C5-N6-S7-O8 -154°; N6-S7-C10-C11 81°	0.116

### CC(=O)[C@@H]1CCC(=O)[C@@H](C(C)C)C1

conformer	shape	relative energy (eV)
1	C1-C2-C4-C5 -51°; C7-C9-C10-C11 73°	0.000
2	C1-C2-C4-C5 -165°; C7-C9-C10-C11 170°	0.012
3	C1-C2-C4-C5 -150°; C7-C9-C10-C11 71°	0.085
4	C1-C2-C4-C5 -70°; C7-C9-C10-C11 -164°	0.091
5	C1-C2-C4-C5 -111°; C7-C9-C10-C11 71°	0.126

### CC(=O)[C@@H]1CCC(=O)[C@H](C(C)C)C1

conformer	shape	relative energy (eV)
1	C1-C2-C4-C5 -153°; C7-C9-C10-C11 161°	0.000
2	C1-C2-C4-C5 -73°; C7-C9-C10-C11 162°	0.010
3	C1-C2-C4-C5 -69°; C7-C9-C10-C11 69°	0.015
4	C1-C2-C4-C5 -71°; C7-C9-C10-C11 -63°	0.046
5	C1-C2-C4-C5 80°; C7-C9-C10-C11 -63°	0.067

### CSc1ccncc1CN

conformer	shape	relative energy (eV)
1	C1-S2-C3-C4 2°; C7-C8-C9-N10 -104°; C8-C9-N10-H19 -61°	0.000
2	C1-S2-C3-C4 0°; C7-C8-C9-N10 7°; C8-C9-N10-H19 -171°	0.044
3	C1-S2-C3-C4 79°; C7-C8-C9-N10 -5°; C8-C9-N10-H19 -58°	0.193

### CCN(C)/C=C/CC(=O)O

conformer	shape	relative energy (eV)
1	C1-C2-N3-C4 66°; C2-N3-C5-C6 148°; C5-C6-C7-C8 128°; C6-C7-C8-O9 12°; C7-C8-O10-H23 -178°	0.000
2	C1-C2-N3-C4 67°; C2-N3-C5-C6 149°; C5-C6-C7-C8 115°; C6-C7-C8-O9 -112°; C7-C8-O10-H23 -178°	0.005
3	C1-C2-N3-C4 67°; C2-N3-C5-C6 149°; C5-C6-C7-C8 -120°; C6-C7-C8-O9 -12°; C7-C8-O10-H23 178°	0.005
4	C1-C2-N3-C4 -67°; C2-N3-C5-C6 -149°; C5-C6-C7-C8 108°; C6-C7-C8-O9 -112°; C7-C8-O10-H23 -178°	0.007